**Conformers, computed (gas phase, atoms numbered as in the SMILES, hydrogens last, ±0.004 eV)**

C[C@H]1CC[C@H](N(CNO)c2nnc[nH]2)[C@H](C(F)F)S1:

| conformer | shape | relative energy (eV) |
| --- | --- | --- |
| 1 | C4-C5-N6-C7 6°; C5-N6-C7-N8 -130°; N6-C7-N8-O9 78°; C7-N8-O9-H32 -94°; C5-N6-C10-N11 -8°; C1 on C2 equatorial; N6 on C5 equatorial; C16 on C15 axial | 0.000 |
| 2 | C4-C5-N6-C7 -67°; C5-N6-C7-N8 -142°; N6-C7-N8-O9 172°; C7-N8-O9-H32 126°; C5-N6-C10-N11 0°; C1 on C2 axial; N6 on C5 axial; C16 on C15 equatorial | 0.177 |
| 3 | C4-C5-N6-C7 -23°; C5-N6-C7-N8 -90°; N6-C7-N8-O9 -58°; C7-N8-O9-H32 74°; C5-N6-C10-N11 -11°; hydrogen bond N14-H···O9 2.24 Å | 0.215 |
| 4 | C4-C5-N6-C7 -44°; C5-N6-C7-N8 81°; N6-C7-N8-O9 177°; C7-N8-O9-H32 129°; C5-N6-C10-N11 -138°; C1 on C2 axial; N6 on C5 axial; C16 on C15 equatorial; hydrogen bond N8-H···N11 2.26 Å | 0.238 |
| 5 | C4-C5-N6-C7 81°; C5-N6-C7-N8 172°; N6-C7-N8-O9 -51°; C7-N8-O9-H32 -125°; C5-N6-C10-N11 28°; C1 on C2 equatorial; N6 on C5 equatorial; C16 on C15 axial; hydrogen bond N14-H···O9 2.12 Å | 0.242 |

C[C@H]1CC[C@H](N(CNO)c2nnc[nH]2)[C@@H](C(F)F)S1:

| conformer | shape | relative energy (eV) |
| --- | --- | --- |
| 1 | C4-C5-N6-C7 96°; C5-N6-C7-N8 101°; N6-C7-N8-O9 72°; C7-N8-O9-H32 129°; C5-N6-C10-N11 10°; C1 on C2 equatorial; N6 on C5 equatorial; C16 on C15 equatorial; hydrogen bond N14-H···O9 1.98 Å | 0.000 |
| 2 | C4-C5-N6-C7 107°; C5-N6-C7-N8 82°; N6-C7-N8-O9 77°; C7-N8-O9-H32 -110°; C5-N6-C10-N11 19°; C1 on C2 equatorial; N6 on C5 equatorial; C16 on C15 equatorial; hydrogen bond N14-H···O9 2.17 Å | 0.025 |
| 3 | C4-C5-N6-C7 -46°; C5-N6-C7-N8 -142°; N6-C7-N8-O9 55°; C7-N8-O9-H32 130°; C5-N6-C10-N11 -148°; C1 on C2 equatorial; N6 on C5 equatorial; C16 on C15 equatorial | 0.025 |
| 4 | C4-C5-N6-C7 -39°; C5-N6-C7-N8 -114°; N6-C7-N8-O9 77°; C7-N8-O9-H32 -105°; C5-N6-C10-N11 -14°; C1 on C2 equatorial; N6 on C5 equatorial; C16 on C15 equatorial | 0.086 |
| 5 | C4-C5-N6-C7 -59°; C5-N6-C7-N8 -145°; N6-C7-N8-O9 170°; C7-N8-O9-H32 126°; C5-N6-C10-N11 2°; C1 on C2 equatorial; N6 on C5 equatorial; C16 on C15 equatorial | 0.096 |

C[C@H]1CC[C@@H](N(CNO)c2nnc[nH]2)[C@H](C(F)F)S1:

| conformer | shape | relative energy (eV) |
| --- | --- | --- |
| 1 | C4-C5-N6-C7 63°; C5-N6-C7-N8 -115°; N6-C7-N8-O9 -67°; C7-N8-O9-H32 -129°; C5-N6-C10-N11 -4°; hydrogen bond N14-H···O9 2.03 Å | 0.000 |
| 2 | C4-C5-N6-C7 60°; C5-N6-C7-N8 126°; N6-C7-N8-O9 75°; C7-N8-O9-H32 126°; C5-N6-C10-N11 -2°; C1 on C2 axial; N6 on C5 equatorial; C16 on C15 equatorial; hydrogen bond N14-H···O9 1.91 Å | 0.013 |
| 3 | C4-C5-N6-C7 -84°; C5-N6-C7-N8 -133°; N6-C7-N8-O9 168°; C7-N8-O9-H32 127°; C5-N6-C10-N11 -2°; C1 on C2 axial; N6 on C5 equatorial; C16 on C15 equatorial | 0.075 |
| 4 | C4-C5-N6-C7 -140°; C5-N6-C7-N8 129°; N6-C7-N8-O9 -169°; C7-N8-O9-H32 -127°; C5-N6-C10-N11 4° | 0.095 |
| 5 | C4-C5-N6-C7 33°; C5-N6-C7-N8 66°; N6-C7-N8-O9 178°; C7-N8-O9-H32 125°; C5-N6-C10-N11 133°; C1 on C2 axial; N6 on C5 equatorial; C16 on C15 equatorial | 0.144 |